**Isomers, computed (isolated molecules, 298.15 K, machine-learned potential, ±0.9 kJ/mol)**

**C11H13BO2**

| isomer | relative enthalpy (kJ/mol) |
| --- | --- |
| C=C(/C=C/B(O)O)c1ccc(C)cc1 | 0.0 |
| C=C(/C=C\B(O)O)c1ccc(C)cc1 | 7.8 |

**C7H16N2O**

| isomer | relative enthalpy (kJ/mol) |
| --- | --- |
| CN[C@@H]1C[C@@H](C)N(CO)C1 | 0.0 |
| CN[C@@H]1C[C@H](C)N(CO)C1 | 0.5 |